Acidities, calculated (isolated molecules, 298.15 K, machine-learned potential, ±0.02 eV):

CCCOC(=O)C(O)N(C)C:

ion formed,atom,deprotonation enthalpy (eV)
CCCOC(=O)C([O-])N(C)C,O,15.756
CCCOC(=O)[C-](O)N(C)C,C,16.125

CCCOC(=O)C(O)NC(C)=O:

ion formed,atom,deprotonation enthalpy (eV)
CCCOC(=O)C(O)[N-]C(C)=O,N,15.049
CCCOC(=O)C([O-])NC(C)=O,O,15.362
CCCOC(=O)[C-](O)NC(C)=O,C,15.651
[CH2-]C(=O)NC(O)C(=O)OCCC,C,15.856

CCCOC(=O)C(O)OC:

ion formed,atom,deprotonation enthalpy (eV)
CCCOC(=O)C([O-])OC,O,15.600
CCCOC(=O)[C-](O)OC,C,16.285

CCCOC(=O)C(O)S:

ion formed,atom,deprotonation enthalpy (eV)
CCCOC(=O)C(O)[S-],S,14.657
CCCOC(=O)[C-](O)S,C,15.677

CCCOC(=O)C(O)S(C)(=O)=O:

ion formed,atom,deprotonation enthalpy (eV)
CCCOC(=O)[C-](O)S(C)(=O)=O,C,15.127
[CH2-]S(=O)(=O)C(O)C(=O)OCCC,C,15.474

CCCOC(=O)C(O)SC:

ion formed,atom,deprotonation enthalpy (eV)
CCCOC(=O)[C-](O)SC,C,15.680

CCOC(=O)C(C)O:

ion formed,atom,deprotonation enthalpy (eV)
CCOC(=O)C(C)[O-],O,15.973
CCOC(=O)[C-](C)O,C,16.125

CCOC(=O)C(O)Br:

ion formed,atom,deprotonation enthalpy (eV)
CCOC(=O)[C-](O)Br,C,15.950

CCOC(=O)C(O)C(=O)OC:

ion formed,atom,deprotonation enthalpy (eV)
CCOC(=O)[C-](O)C(=O)OC,C,15.120
CCOC(=O)C([O-])C(=O)OC,O,15.658

CCOC(=O)C(O)C(C)C:

ion formed,atom,deprotonation enthalpy (eV)
CCOC(=O)C([O-])C(C)C,O,16.017
CCOC(=O)[C-](O)C(C)C,C,16.076

CCOC(=O)C(O)C(F)(F)F:

ion formed,atom,deprotonation enthalpy (eV)
CCOC(=O)C([O-])C(F)(F)F,O,15.413
CCOC(=O)[C-](O)C(F)(F)F,C,15.415

CCOC(=O)C(O)C1CC1:

ion formed,atom,deprotonation enthalpy (eV)
CCOC(=O)C([O-])C1CC1,O,15.937
CCOC(=O)[C-](O)C1CC1,C,16.027